## Calculated conformers of Cc1ccc(C(=O)CC(=O)c2ccco2)cc1 (gas phase, atoms numbered as in the SMILES, hydrogens last, ±0.004 eV)

conformer	shape	relative energy (eV)
1	C4-C5-C6-O7 2°; C5-C6-C8-C9 -73°; C6-C8-C9-O10 113°; C8-C9-C11-C12 2°	0.000
2	C4-C5-C6-O7 179°; C5-C6-C8-C9 73°; C6-C8-C9-O10 -112°; C8-C9-C11-C12 -2°	0.001
3	C4-C5-C6-O7 -1°; C5-C6-C8-C9 71°; C6-C8-C9-O10 -113°; C8-C9-C11-C12 -1°	0.001
4	C4-C5-C6-O7 176°; C5-C6-C8-C9 75°; C6-C8-C9-O10 -110°; C8-C9-C11-C12 -1°	0.001
5	C4-C5-C6-O7 -1°; C5-C6-C8-C9 179°; C6-C8-C9-O10 106°; C8-C9-C11-C12 177°	0.042